Computed forces (eV/Å, ±0.009) and positions (Å), a distorted molecule. Atoms in the order of the SMILES, hydrogens last

# C#C[C@@H]1CC[C@H](O)C1=O

Energy above the relaxed shape: 1.143 eV

atom  Fx (eV/Å)  Fy (eV/Å)  Fz (eV/Å)  x (Å)   y (Å)   z (Å)
C1    7.685      -5.694     1.734      -2.395  1.236   -1.564
C2    -5.713     4.462      -1.063     -1.372  0.470   -1.351
C3    -2.740     -1.517     -1.965     -0.223  -0.381  -1.030
C4    5.517      0.678      0.368      -0.593  -1.312  0.158
C5    -1.668     0.964      0.809      0.084   -0.497  1.323
C6    0.499      0.500      -0.403     1.355   0.056   0.765
O7    0.595      0.423      -2.238     1.898   1.165   1.473
C8    -0.505     -2.206     3.082      0.907   0.454   -0.629
O9    2.007      3.910      -2.533     1.291   1.387   -1.187
H10   -2.083     1.480      -0.575     -3.200  1.796   -1.791
H11   0.151      -0.163     0.864      -0.012  -0.864  -2.015
H12   -0.907     0.437      -0.138     0.040   -2.234  0.088
H13   -2.731     -0.504     0.120      -1.572  -1.513  0.329
H14   0.692      -0.808     -0.764     -0.573  0.367   1.669
H15   0.020      -0.857     0.499      0.265   -1.026  2.230
H16   -0.029     -0.048     0.438      2.105   -0.733  0.584
H17   -0.789     -1.056     1.763      2.264   1.748   0.718